**Computed enthalpies of isomers of C6H7FO2 (isolated molecules, 298.15 K, ±0.19 kcal/mol)**

isomer	enthalpy above the lowest of these (kcal/mol)
C=C(C=O)CO/C=C\F	0.0
C=C(C=O)CO/C=C/F	0.0